# Conformers of CC#CNC(=O)Nc1ccncc1, calculated (isolated molecules, atoms numbered as in the SMILES, hydrogens last, ±0.4 kJ/mol)

conformer: shape | ΔE (kJ/mol)
1: C3-N4-C5-O6 180°; N4-C5-N7-C8 -180°; C5-N7-C8-C9 180° | 0.00
2: C3-N4-C5-O6 1°; N4-C5-N7-C8 -180°; C5-N7-C8-C9 173° | 21.25
3: C3-N4-C5-O6 151°; N4-C5-N7-C8 -34°; C5-N7-C8-C9 -16° | 23.85
4: C3-N4-C5-O6 1°; N4-C5-N7-C8 -9°; C5-N7-C8-C9 -35° | 26.01